Vibrations (computed, isolated molecules, harmonic)

C=C[C@H](OC/C=C/CN)c1ccc([N+](=O)[O-])cc1, C13H16N2O3

Harmonic vibrations (cm^-1): 18, 29, 42, 51, 70, 73, 98, 128, 139, 151, 193, 216, 241, 265, 288, 306, 329, 381, 416, 435, 447, 482, 515, 525, 556, 586, 621, 637, 701, 720, 769, 821, 847, 853, 867, 870, 885, 906, 951, 956, 978, 988, 999, 1001, 1014, 1020, 1034, 1039, 1093, 1115, 1122, 1132, 1152, 1158, 1189, 1193, 1223, 1266, 1280, 1302, 1319, 1322, 1332, 1346, 1348, 1384, 1387, 1404, 1424, 1442, 1448, 1498, 1510, 1531, 1584, 1646, 1655, 1657, 1691, 1726, 2980, 2996, 3011, 3066, 3096, 3141, 3147, 3156, 3169, 3180, 3203, 3229, 3232, 3259, 3502, 3590
Zero-point energy: 725.5 kJ/mol
Entropy at 298.15 K (vibrations below 60 cm^-1 counted as 60): 572.3 J/(mol K)
Rotational constants (GHz): 0.524, 0.299, 0.221

CN(C)c1cccc(C(=O)OCF)c1, C10H12FNO2

Harmonic vibrations (cm^-1): 33, 49, 65, 94, 128, 134, 172, 174, 196, 260, 289, 314, 361, 415, 433, 467, 509, 540, 566, 587, 680, 693, 765, 774, 813, 849, 893, 913, 978, 990, 1010, 1071, 1080, 1087, 1119, 1134, 1142, 1159, 1191, 1196, 1203, 1266, 1292, 1320, 1341, 1356, 1386, 1450, 1462, 1478, 1492, 1498, 1505, 1519, 1520, 1534, 1542, 1628, 1658, 1798, 2987, 2993, 3089, 3095, 3106, 3138, 3147, 3181, 3192, 3222, 3235, 3236
Zero-point energy: 551.4 kJ/mol
Entropy at 298.15 K (vibrations below 60 cm^-1 counted as 60): 487.9 J/(mol K)
Rotational constants (GHz): 1.625, 0.326, 0.280

CO[C@H]1CO[C@H](N(C)C)C1, C7H15NO2

Harmonic vibrations (cm^-1): 30, 74, 96, 136, 212, 222, 228, 257, 277, 314, 370, 404, 440, 509, 581, 686, 777, 826, 857, 907, 924, 971, 980, 1062, 1073, 1088, 1113, 1119, 1124, 1157, 1185, 1192, 1192, 1221, 1249, 1278, 1303, 1321, 1327, 1357, 1380, 1399, 1428, 1439, 1476, 1478, 1482, 1492, 1499, 1506, 1514, 1517, 1520, 1528, 2985, 2990, 2991, 2998, 3016, 3060, 3076, 3082, 3087, 3095, 3107, 3124, 3129, 3141, 3150
Zero-point energy: 586.9 kJ/mol
Entropy at 298.15 K (vibrations below 60 cm^-1 counted as 60): 427.1 J/(mol K)
Rotational constants (GHz): 3.277, 0.728, 0.723

FC(F)[SiH2]CS, C2H6F2SSi

Harmonic vibrations (cm^-1): 41, 77, 123, 188, 216, 289, 307, 486, 555, 608, 669, 723, 783, 788, 852, 942, 954, 1054, 1114, 1140, 1190, 1351, 1369, 1438, 2259, 2270, 2696, 3062, 3088, 3120
Zero-point energy: 201.9 kJ/mol
Entropy at 298.15 K (vibrations below 60 cm^-1 counted as 60): 381.0 J/(mol K)
Rotational constants (GHz): 3.864, 1.155, 1.073

C[P@](CS(C)(=O)=O)[C@H]1CC[C@@H]1S, C7H15O2PS2

Harmonic vibrations (cm^-1): 31, 39, 60, 87, 109, 145, 166, 187, 199, 217, 226, 240, 281, 293, 321, 350, 369, 394, 461, 512, 521, 666, 694, 707, 757, 764, 775, 817, 869, 893, 927, 930, 934, 953, 975, 979, 994, 1024, 1081, 1103, 1107, 1166, 1199, 1210, 1218, 1249, 1253, 1263, 1293, 1324, 1329, 1352, 1370, 1416, 1460, 1466, 1467, 1476, 1486, 1504, 2692, 3028, 3031, 3042, 3059, 3061, 3062, 3070, 3113, 3121, 3124, 3137, 3148, 3169, 3174
Zero-point energy: 566.4 kJ/mol
Entropy at 298.15 K (vibrations below 60 cm^-1 counted as 60): 516.5 J/(mol K)
Rotational constants (GHz): 1.437, 0.291, 0.262

C[P@](CS(C)(=O)=O)[C@@H]1CC[C@@H]1S, C7H15O2PS2

Harmonic vibrations (cm^-1): 43, 50, 64, 114, 132, 140, 170, 186, 199, 202, 215, 239, 258, 299, 319, 326, 376, 436, 460, 515, 561, 689, 697, 708, 729, 758, 775, 818, 875, 882, 900, 929, 934, 941, 975, 980, 984, 1038, 1053, 1095, 1106, 1168, 1190, 1203, 1219, 1243, 1258, 1269, 1293, 1301, 1324, 1353, 1366, 1413, 1457, 1462, 1471, 1480, 1486, 1504, 2699, 3030, 3049, 3049, 3061, 3068, 3073, 3094, 3120, 3122, 3128, 3141, 3142, 3170, 3176
Zero-point energy: 566.8 kJ/mol
Entropy at 298.15 K (vibrations below 60 cm^-1 counted as 60): 512.2 J/(mol K)
Rotational constants (GHz): 1.042, 0.414, 0.330